Calculated bond dissociation enthalpy by substituent (isolated molecules, 298.15 K, ±2 kJ/mol):

substituent	molecule	product	bond dissociation enthalpy (kJ/mol)
mercapto	O=C(O)c1cccc(C(=O)OCS)c1	[O]C(=O)c1cccc(C(=O)O)c1 + [CH2]S	350
fluoro	O=C(O)c1cccc(C(=O)OCF)c1	[O]C(=O)c1cccc(C(=O)O)c1 + [CH2]F	394
ethyl	CCCOC(=O)c1cccc(C(=O)O)c1	[CH2]CC + [O]C(=O)c1cccc(C(=O)O)c1	380
formyl	O=CCOC(=O)c1cccc(C(=O)O)c1	[CH2]C=O + [O]C(=O)c1cccc(C(=O)O)c1	336
acetoxy	CC(=O)OCOC(=O)c1cccc(C(=O)O)c1	[CH2]OC(C)=O + [O]C(=O)c1cccc(C(=O)O)c1	379
bromo	O=C(O)c1cccc(C(=O)OCBr)c1	[O]C(=O)c1cccc(C(=O)O)c1 + [CH2]Br	364
methoxy	COCOC(=O)c1cccc(C(=O)O)c1	[CH2]OC + [O]C(=O)c1cccc(C(=O)O)c1	378
isopropyl	CC(C)COC(=O)c1cccc(C(=O)O)c1	[CH2]C(C)C + [O]C(=O)c1cccc(C(=O)O)c1	381

substituent	molecule	product	bond dissociation enthalpy (kJ/mol)
4-chlorophenyl	CN(C)[SiH2]OCc1ccc(Cl)cc1	CN(C)[SiH2]O[CH]c1ccc(Cl)cc1 + [H]	353
benzyl	CN(C)[SiH2]OCCc1ccccc1	CN(C)[SiH2]O[CH]Cc1ccccc1 + [H]	399
methoxymethyl	COCCO[SiH2]N(C)C	COC[CH]O[SiH2]N(C)C + [H]	402
cyclopropyl	CN(C)[SiH2]OCC1CC1	CN(C)[SiH2]O[CH]C1CC1 + [H]	391
fluoromethyl	CN(C)[SiH2]OCCF	CN(C)[SiH2]O[CH]CF + [H]	398
H	CO[SiH2]N(C)C	[CH2]O[SiH2]N(C)C + [H]	403
allyl	C=CCCO[SiH2]N(C)C	C=CC[CH]O[SiH2]N(C)C + [H]	401
cyanomethyl	CN(C)[SiH2]OCCC#N	CN(C)[SiH2]O[CH]CC#N + [H]	402

substituent	molecule	product	bond dissociation enthalpy (kJ/mol)
cyclopropyl	O=C(CS)Nc1cccc(C2CC2)c1	O=C(CS)[N]c1cccc(C2CC2)c1 + [H]	410
H	O=C(CS)Nc1ccccc1	O=C(CS)[N]c1ccccc1 + [H]	408
formyl	O=Cc1cccc(NC(=O)CS)c1	O=Cc1cccc([N]C(=O)CS)c1 + [H]	414
aminomethyl	NCc1cccc(NC(=O)CS)c1	NCc1cccc([N]C(=O)CS)c1 + [H]	408
chloro	O=C(CS)Nc1cccc(Cl)c1	O=C(CS)[N]c1cccc(Cl)c1 + [H]	412
methylsulfonyl	CS(=O)(=O)c1cccc(NC(=O)CS)c1	CS(=O)(=O)c1cccc([N]C(=O)CS)c1 + [H]	414
bromo	O=C(CS)Nc1cccc(Br)c1	O=C(CS)[N]c1cccc(Br)c1 + [H]	418
acetyl	CC(=O)c1cccc(NC(=O)CS)c1	CC(=O)c1cccc([N]C(=O)CS)c1 + [H]	412